**Isomers (computed, gas phase, 298.15 K)**

C15H27NS (±1.1 kJ/mol):

isomer	ΔH relative to the lowest isomer listed (kJ/mol)
CC[C@]12CCCC[C@@H]1CS[C@@H](NC1CCC1)C2	0.0
CC[C@]12CCCC[C@H]1CS[C@H](NC1CCC1)C2	13.0
CC[C@]12CCCC[C@H]1CS[C@@H](NC1CCC1)C2	13.9
CC[C@]12CCCC[C@@H]1CS[C@H](NC1CCC1)C2	26.2

C6H11F3O4 (±1 kJ/mol):

isomer	ΔH relative to the lowest isomer listed (kJ/mol)
OCCC[C@H](O)[C@@H](O)OC(F)(F)F	0.0
OCCC[C@H](O)[C@H](O)OC(F)(F)F	1.0

C9H17BrN2O7S2 (±1.3 kJ/mol):

isomer	ΔH relative to the lowest isomer listed (kJ/mol)
C[C@]1(C(N)=O)CCC[C@@](O)(S(=O)(=O)CS(N)(=O)=O)O[C@@H]1Br	0.0
C[C@]1(C(N)=O)CCC[C@](O)(S(=O)(=O)CS(N)(=O)=O)O[C@@H]1Br	8.4
C[C@]1(C(N)=O)CCC[C@@](O)(S(=O)(=O)CS(N)(=O)=O)O[C@H]1Br	11.5
C[C@]1(C(N)=O)CCC[C@](O)(S(=O)(=O)CS(N)(=O)=O)O[C@H]1Br	21.2

C11H19F (±0.9 kJ/mol):

isomer	ΔH relative to the lowest isomer listed (kJ/mol)
C=C[C@H](CF)C[C@H](C=C)C(C)C	0.0
C=C[C@H](CF)C[C@@H](C=C)C(C)C	2.7

C8H15NO (±0.8 kJ/mol):

isomer	ΔH relative to the lowest isomer listed (kJ/mol)
CC(=O)[C@H]1CCCC[C@@H]1N	0.0
CC(=O)[C@H]1CCCC[C@H]1N	8.4

C6H9FO2 (±1.7 kJ/mol):

isomer	ΔH relative to the lowest isomer listed (kJ/mol)
CC(=O)[C@H](CF)CC=O	0.0
CO[C@H]1CC[C@H](F)C1=O	50.8
CC#CCC(O)(O)CF	108.1

C5H8FNO (±0.8 kJ/mol):

isomer	ΔH relative to the lowest isomer listed (kJ/mol)
NC/C=C/[C@H](F)C=O	0.0
NC/C=C\[C@H](F)C=O	3.8

C15H19ClN4O (±1.3 kJ/mol):

isomer	ΔH relative to the lowest isomer listed (kJ/mol)
CC(C)c1nc2c([nH]1)C[C@H]([C@H](C)c1ccnnc1)[C@]2(O)Cl	0.0
CC(C)c1nc2c([nH]1)C[C@H]([C@H](C)c1ccnnc1)[C@@]2(O)Cl	3.7
CC(C)c1nc2c([nH]1)C[C@H]([C@@H](C)c1ccnnc1)[C@]2(O)Cl	4.1
CC(C)c1nc2c([nH]1)C[C@H]([C@@H](C)c1ccnnc1)[C@@]2(O)Cl	7.6